Isomers, computed (gas phase, 298.15 K):

**C8H8FNO2 (±0.5 kcal/mol)**

isomer: enthalpy above the lowest of these (kcal/mol)
Cc1ccc(N(F)C(=O)O)cc1: 43.4
O=C(O)CNc1cccc(F)c1: 0.0

**C8H8O2 (±0.5 kcal/mol)**

C#CCOC(=O)/C=C/C=C: 21.1
C#CCC(=O)/C=C/C(C)=O: 16.2
O=C/C=C/C=C/C=C/C=O: 0.0

**C6H12OS (±0.4 kcal/mol)**

CCCOC(=S)CC: 1.9
CC(=S)OCC(C)C: 0.0

**C3H5NS (±0.15 kcal/mol)**

N=C/C=C/S: 1.1
N=C/C=C\S: 0.0

**C6H7NO3S (±0.5 kcal/mol)**

CC#CCSC(=O)C[N+](=O)[O-]: 100.2
C#C/C=N\OC(=O)C[S@](C)=O: 95.4
C#CCC(=O)/N=C\S(C)(=O)=O: 65.3
C[S@](=O)CC(=O)/C=C(\O)C#N: 31.9
COC(=O)CSC(=O)CC#N: 3.9
CSCC(=O)OC(=O)CC#N: 0.0

**C7H6N4O2S (±0.6 kcal/mol)**

CS(=O)(=O)c1cnc2ccnnc2n1: 36.1
NS(=O)(=O)c1nnnc2ccccc12: 35.9
Cn1ccc(OC(=O)c2nnsn2)c1: 26.7
NS(=O)(=O)c1cccc2ncnnc12: 20.6
NS(=O)(=O)c1cccc2nncnc12: 20.5
N#Cc1ncnc(SCCOC=O)n1: 6.3
NS(=O)(=O)c1cncc2cncnc12: 0.4
NS(=O)(=O)c1cc2ncncc2cn1: 0.0